Calculated reaction enthalpies from bond strengths (isolated molecules, 298.15 K, bond dissociation enthalpies in kcal/mol, machine-learned potential, ±0.6 kcal/mol)

COC(=O)CC(N)CNC(C)=O + Cl -> CC(=O)Cl + COC(=O)CC(N)CN
Broken: C-N in COC(=O)CC(N)CNC(C)=O 97.0, Cl-H in Cl 103.0
Formed: C-Cl in CC(=O)Cl 84.2, N-H in COC(=O)CC(N)CN 99.9
ΔH = 200.0 - 184.1 = 15.9 kcal/mol